# Computed geometry (isolated molecules, Å, at the energy minimum)

21
C10H10O
C 1.361 -1.453 -0.417
H 1.679 -2.372 -0.885
H -0.136 0.482 -2.511
H -2.786 -0.995 1.773
O 0.308 2.909 -0.779
C 0.247 -1.310 0.501
H -1.385 1.184 2.134
C 1.163 0.871 0.092
C 1.896 -0.236 -0.642
H 1.841 1.580 0.564
C -1.060 0.301 1.605
H 0.969 -0.026 2.019
H -1.349 -2.793 0.380
C 0.337 0.052 1.125
H -1.229 0.185 -1.170
C -0.975 -1.844 0.729
H -1.402 1.676 -2.141
C -0.701 0.967 -1.713
H 2.735 -0.037 -1.294
C -1.771 -0.839 1.441
C 0.255 1.700 -0.810

Structure: CC(=O)[C@@H]1C=CC2=CC=C[C@@H]21

28
C12H16
H -2.433 0.821 -0.486
C 2.458 0.201 0.665
H 0.450 0.954 -2.899
C -2.084 -0.153 -0.833
C 0.014 0.267 3.432
C -0.564 0.875 -2.508
C 1.742 0.464 -0.445
H 0.860 -1.446 -2.101
H -2.736 -0.478 -1.645
H -0.366 0.438 4.428
H -0.800 -1.821 -2.571
C 1.439 0.259 3.084
H -1.816 -0.048 2.313
C 1.535 -0.014 1.764
H -2.191 -0.864 -0.013
C -0.636 -0.076 -1.313
H -0.900 1.875 -2.229
H -0.243 -2.191 -0.943
C 0.172 -0.257 1.183
H 0.084 -1.331 0.967
H 2.241 0.527 3.755
H -0.058 1.522 -0.013
C -0.741 0.042 2.333
H -1.204 0.517 -3.316
C 0.244 0.481 -0.179
H 3.535 0.213 0.737
H 2.170 0.687 -1.412
C -0.173 -1.464 -1.753

Structure: CC(C)(C)[C@@H]1C=CC2=CC=C[C@H]21

25
C11H14
H 0.697 0.528 -1.430
H 3.956 -1.442 -0.491
C -1.625 -0.057 -0.335
C -2.822 -0.006 0.608
H -2.742 -0.791 1.363
C -0.314 0.161 0.419
C -1.607 -1.384 -1.084
H -1.459 -2.212 -0.387
H 1.517 -1.996 -1.237
H 1.453 2.932 1.392
H 4.019 0.951 0.744
C 1.829 -1.103 -0.718
H -3.751 -0.163 0.061
C 0.964 0.092 -0.456
C 3.097 -0.801 -0.355
C 1.899 1.039 0.241
H -2.898 0.950 1.124
C 1.094 2.011 0.957
C 3.149 0.526 0.269
H -2.551 -1.549 -1.603
H -0.241 -0.597 1.208
H -0.808 -1.420 -1.823
H -0.974 2.043 1.553
H -1.720 0.753 -1.067
C -0.162 1.535 1.051

Structure: CC(C)[C@@H]1C=CC2=CC=C[C@H]21

22
C10H10O2
C 1.769 1.045 0.421
C 0.926 -0.185 0.602
C 2.484 1.284 1.542
H -4.020 -0.981 -2.159
C -3.099 -1.470 -1.863
H -2.550 -1.818 -2.734
O -0.751 -2.024 -0.843
H -3.303 -2.314 -1.211
H -0.600 1.660 -1.826
C -0.405 0.232 -0.044
C 0.040 1.306 -1.032
C 1.270 1.765 -0.737
C 2.115 0.264 2.532
O -2.341 -0.473 -1.168
H 3.142 2.118 1.731
C 1.157 -0.551 2.034
C -1.151 -0.896 -0.711
H -1.076 0.688 0.688
H 0.742 -1.418 2.523
H 2.550 0.190 3.517
H 1.329 -0.996 -0.018
H 1.772 2.575 -1.244

Structure: COC(=O)[C@@H]1C=CC2=CC=C[C@H]21

20
C9H10O
C -0.929 -0.295 -0.437
C 1.425 -0.371 0.952
H -0.769 -3.179 -1.933
C 1.057 1.878 1.365
H -1.183 3.102 -0.475
H 1.061 2.804 1.919
C -1.583 1.008 -0.831
H 2.456 0.599 2.591
C 1.767 0.658 1.762
H 0.498 -2.481 -0.904
C 0.313 1.585 0.276
H 1.051 0.112 -1.087
O -1.061 -1.235 -1.475
C 0.526 0.150 -0.125
H -1.396 -0.688 0.476
H 1.839 -1.367 0.989
H -2.524 1.031 -1.360
H -1.090 -2.875 -0.209
C -0.881 2.069 -0.393
C -0.577 -2.506 -1.103

Structure: CO[C@@H]1C=CC2=CC=C[C@H]21

21
C9H10OS
H -3.273 1.087 0.346
C -0.394 -0.735 0.467
C -0.607 2.666 -0.191
C 1.226 1.269 -0.432
H 1.516 3.412 -0.373
C 0.848 2.564 -0.345
C -2.275 0.688 0.252
H -1.143 3.579 0.015
C -1.113 1.415 -0.227
H 2.233 0.917 -0.596
S -0.067 -2.374 -0.234
H 2.070 -1.488 -0.846
O -0.471 -3.361 0.796
C 1.724 -2.266 -0.168
H 2.105 -3.233 -0.486
H -0.120 0.048 -1.506
H 0.126 -0.700 1.428
H 2.026 -2.061 0.858
C -1.887 -0.541 0.644
C -0.010 0.422 -0.477
H -2.513 -1.307 1.074

Structure: C[S@@](=O)[C@@H]1C=CC2=CC=C[C@H]21